Enthalpies of homolysis, computed (isolated molecules, 298.15 K, ±2 kJ/mol)

CC(C)(C)C(C)(C)CBr:

bond	radicals formed	enthalpy of homolysis (kJ/mol)
C-C	[CH3] (methyl radical) + C[C](C)C(C)(C)CBr	349
C-C	C[C](C)C (tert-butyl radical) + C[C](C)CBr	308
C-C	C[C](CBr)C(C)(C)C + [CH3] (methyl radical)	330
C-C	C[C](C)C(C)(C)C + [CH2]Br	353
C-Br	[CH2]C(C)(C)C(C)(C)C + [Br] (bromine atom)	295
C-H	[CH2]C(C)(C)C(C)(C)CBr + [H] (hydrogen atom)	424
C-H	[CH2]C(C)(CBr)C(C)(C)C + [H] (hydrogen atom)	425
C-H	CC(C)(C)C(C)(C)[CH]Br + [H] (hydrogen atom)	411

CC(C)(C)C(C)(C)CC1CC1:

bond	radicals formed	enthalpy of homolysis (kJ/mol)
C-C	[CH3] (methyl radical) + C[C](C)C(C)(C)CC1CC1	348
C-C	C[C](C)C (tert-butyl radical) + C[C](C)CC1CC1	325
C-C	C[C](CC1CC1)C(C)(C)C + [CH3] (methyl radical)	349
C-C	C[C](C)C(C)(C)C + [CH2]C1CC1	334
C-C	[CH2]C(C)(C)C(C)(C)C + [CH]1CC1	404
C-H	[CH2]C(C)(C)C(C)(C)CC1CC1 + [H] (hydrogen atom)	424
C-H	[CH2]C(C)(CC1CC1)C(C)(C)C + [H] (hydrogen atom)	423
C-H	CC(C)(C)C(C)(C)[CH]C1CC1 + [H] (hydrogen atom)	399
C-H	CC(C)(C)C(C)(C)C[C]1CC1 + [H] (hydrogen atom)	440
C-H	CC(C)(C)C(C)(C)CC1[CH]C1 + [H] (hydrogen atom)	454

CC(C)(C)C(C)(C)CCO:

bond	radicals formed	enthalpy of homolysis (kJ/mol)
C-C	[CH3] (methyl radical) + C[C](C)C(C)(C)CCO	348
C-C	C[C](C)C (tert-butyl radical) + C[C](C)CCO	322
C-C	C[C](CCO)C(C)(C)C + [CH3] (methyl radical)	347
C-C	C[C](C)C(C)(C)C + [CH2]CO	343
C-C	[CH2]C(C)(C)C(C)(C)C + [CH2]O	351
C-O	[CH2]CC(C)(C)C(C)(C)C + [OH] (hydroxyl radical)	389
C-H	[CH2]C(C)(C)C(C)(C)CCO + [H] (hydrogen atom)	425
C-H	[CH2]C(C)(CCO)C(C)(C)C + [H] (hydrogen atom)	421
C-H	CC(C)(C)C(C)(C)[CH]CO + [H] (hydrogen atom)	411
C-H	CC(C)(C)C(C)(C)C[CH]O + [H] (hydrogen atom)	393
O-H	CC(C)(C)C(C)(C)CC[O] + [H] (hydrogen atom)	437

CC(C)(C)C(C)(C)CCc1ccccc1:

bond	radicals formed	enthalpy of homolysis (kJ/mol)
C-C	[CH3] (methyl radical) + C[C](C)C(C)(C)CCc1ccccc1	347
C-C	C[C](C)C (tert-butyl radical) + C[C](C)CCc1ccccc1	322
C-C	C[C](CCc1ccccc1)C(C)(C)C + [CH3] (methyl radical)	348
C-C	C[C](C)C(C)(C)C + [CH2]Cc1ccccc1	348
C-C	[CH2]C(C)(C)C(C)(C)C + [CH2]c1ccccc1 (benzyl radical)	316
C-C	[CH2]CC(C)(C)C(C)(C)C + [c]1ccccc1 (phenyl radical)	428
C-H	[CH2]C(C)(C)C(C)(C)CCc1ccccc1 + [H] (hydrogen atom)	424
C-H	[CH2]C(C)(CCc1ccccc1)C(C)(C)C + [H] (hydrogen atom)	421
C-H	CC(C)(C)C(C)(C)[CH]Cc1ccccc1 + [H] (hydrogen atom)	410
C-H	CC(C)(C)C(C)(C)C[CH]c1ccccc1 + [H] (hydrogen atom)	366
C-H	CC(C)(C)C(C)(C)CCc1[c]cccc1 + [H] (hydrogen atom)	470
C-H	CC(C)(C)C(C)(C)CCc1c[c]ccc1 + [H] (hydrogen atom)	470
C-H	CC(C)(C)C(C)(C)CCc1cc[c]cc1 + [H] (hydrogen atom)	472

CC(C)(C)C(C)(C)CCl:

bond	radicals formed	enthalpy of homolysis (kJ/mol)
C-C	[CH3] (methyl radical) + C[C](C)C(C)(C)CCl	348
C-C	C[C](C)C (tert-butyl radical) + C[C](C)CCl	318
C-C	C[C](CCl)C(C)(C)C + [CH3] (methyl radical)	340
C-C	C[C](C)C(C)(C)C + [CH2]Cl	348
C-Cl	[CH2]C(C)(C)C(C)(C)C + [Cl] (chlorine atom)	353
C-H	[CH2]C(C)(C)C(C)(C)CCl + [H] (hydrogen atom)	424
C-H	[CH2]C(C)(CCl)C(C)(C)C + [H] (hydrogen atom)	426
C-H	CC(C)(C)C(C)(C)[CH]Cl + [H] (hydrogen atom)	406

CC(C)(C)C(C)(C)CF:

bond	radicals formed	enthalpy of homolysis (kJ/mol)
C-C	[CH3] (methyl radical) + C[C](C)C(C)(C)CF	351
C-C	C[C](C)C (tert-butyl radical) + C[C](C)CF	329
C-C	C[C](CF)C(C)(C)C + [CH3] (methyl radical)	352
C-C	C[C](C)C(C)(C)C + [CH2]F	362
C-F	[CH2]C(C)(C)C(C)(C)C + [F] (fluorine atom)	471
C-H	[CH2]C(C)(C)C(C)(C)CF + [H] (hydrogen atom)	424
C-H	[CH2]C(C)(CF)C(C)(C)C + [H] (hydrogen atom)	427
C-H	CC(C)(C)C(C)(C)[CH]F + [H] (hydrogen atom)	415

CC(C)(C)C(C)(C)CN:

bond	radicals formed	enthalpy of homolysis (kJ/mol)
C-C	[CH3] (methyl radical) + C[C](C)C(C)(C)CN	348
C-C	C[C](C)C (tert-butyl radical) + C[C](C)CN	327
C-C	C[C](CN)C(C)(C)C + [CH3] (methyl radical)	354
C-C	C[C](C)C(C)(C)C + [CH2]N	319
C-N	[CH2]C(C)(C)C(C)(C)C + [NH2] (amino radical)	353
C-H	[CH2]C(C)(C)C(C)(C)CN + [H] (hydrogen atom)	427
C-H	[CH2]C(C)(CN)C(C)(C)C + [H] (hydrogen atom)	426
C-H	CC(C)(C)C(C)(C)[CH]N + [H] (hydrogen atom)	385
N-H	CC(C)(C)C(C)(C)C[NH] + [H] (hydrogen atom)	414

CC(C)(C)C(C)(C)CO:

bond	radicals formed	enthalpy of homolysis (kJ/mol)
C-C	[CH3] (methyl radical) + C[C](C)C(C)(C)CO	350
C-C	C[C](C)C (tert-butyl radical) + C[C](C)CO	328
C-C	C[C](CO)C(C)(C)C + [CH3] (methyl radical)	353
C-C	C[C](C)C(C)(C)C + [CH2]O	338
C-O	[CH2]C(C)(C)C(C)(C)C + [OH] (hydroxyl radical)	390
C-H	[CH2]C(C)(C)C(C)(C)CO + [H] (hydrogen atom)	425
C-H	[CH2]C(C)(CO)C(C)(C)C + [H] (hydrogen atom)	421
C-H	CC(C)(C)C(C)(C)[CH]O + [H] (hydrogen atom)	397
O-H	CC(C)(C)C(C)(C)C[O] + [H] (hydrogen atom)	433